Reaction enthalpies from bond strengths, calculated (isolated molecules, 298.15 K, bond dissociation enthalpies in kJ/mol, ±2 kJ/mol)

NCc1ccnc(C=O)n1 + N (ammonia) → Nc1ccnc(C=O)n1 + CN (methylamine); broken C-C in NCc1ccnc(C=O)n1 390.1, N-H in N (ammonia) 448.6; formed C-N in Nc1ccnc(C=O)n1 454.4, C-H in CN (methylamine) 387.8; ΔH 838.7 - 842.2 = -3.5 kJ/mol